Calculated forces (±0.009 eV/Å), one bond to hydrogen stretched or pressed. Atoms in the order of the SMILES, hydrogens last

| molecule | bond | relaxed length (Å) | length (Å) | force on H, away from its neighbour (eV/Å) | energy above the relaxed shape (eV) |
| --- | --- | --- | --- | --- | --- |
| O=C(/C=C/[C@H](O)Cc1ccccc1)C(F)F | C7–H22 | 1.092 | 1.310 | -3.883 | 0.522 |